Calculated conformers (isolated molecules, atoms numbered as in the SMILES, hydrogens last, machine-learned potential, ±0.4 kJ/mol):

**O=C[C@H](O)[C@@H](O)c1ccco1**

conformer	shape	energy above the lowest (kJ/mol)
1	O1-C2-C3-O4 -6°; C2-C3-O4-H14 9°; C2-C3-C5-O6 65°; C3-C5-O6-H16 50°; C3-C5-C7-C8 -127°; hydrogen bond O4-H···O1 2.03 Å	0.00
2	O1-C2-C3-O4 4°; C2-C3-O4-H14 -6°; C2-C3-C5-O6 174°; C3-C5-O6-H16 -45°; C3-C5-C7-C8 -102°; hydrogen bond O4-H···O1 2.02 Å; hydrogen bond O6-H···O4 2.17 Å	0.29
3	O1-C2-C3-O4 -7°; C2-C3-O4-H14 10°; C2-C3-C5-O6 -67°; C3-C5-O6-H16 168°; C3-C5-C7-C8 9°; hydrogen bond O4-H···O1 2.05 Å	6.10
4	O1-C2-C3-O4 -2°; C2-C3-O4-H14 0°; C2-C3-C5-O6 -64°; C3-C5-O6-H16 175°; C3-C5-C7-C8 -87°; hydrogen bond O4-H···O1 2.03 Å	8.11
5	O1-C2-C3-O4 176°; C2-C3-O4-H14 -85°; C2-C3-C5-O6 70°; C3-C5-O6-H16 172°; C3-C5-C7-C8 -7°; hydrogen bond O4-H···O6 2.17 Å	9.68

19
O=C[C@H](O)[C@@H](O)c1ccco1 conformer 1, 0.00 kJ/mol
O -0.090 3.366 1.761
C -0.476 2.224 1.826
C 0.202 1.120 1.053
O 1.188 1.655 0.214
C -0.827 0.366 0.204
O -1.363 1.223 -0.773
C -0.222 -0.846 -0.425
C -0.164 -1.288 -1.703
C 0.556 -2.528 -1.659
C 0.872 -2.737 -0.361
O 0.405 -1.717 0.414
H -1.330 1.938 2.458
H 0.635 0.420 1.779
H 1.264 2.589 0.457
H -1.657 0.066 0.849
H -0.606 1.634 -1.208
H -0.588 -0.798 -2.560
H 0.802 -3.172 -2.485
H 1.399 -3.515 0.158

19
O=C[C@H](O)[C@@H](O)c1ccco1 conformer 2, 0.29 kJ/mol
O -0.225 -1.010 3.195
C -0.234 -0.311 2.207
C -1.113 -0.659 1.030
O -1.908 -1.774 1.335
C -0.287 -0.984 -0.230
O -1.165 -1.434 -1.233
C 0.433 0.200 -0.771
C 0.184 1.033 -1.809
C 1.250 1.992 -1.811
C 2.056 1.665 -0.774
O 1.574 0.568 -0.122
H 0.395 0.584 2.127
H -1.749 0.201 0.796
H -1.612 -2.085 2.202
H 0.439 -1.762 0.034
H -1.758 -2.061 -0.806
H -0.642 0.952 -2.491
H 1.397 2.806 -2.497
H 2.966 2.079 -0.383

19
O=C[C@H](O)[C@@H](O)c1ccco1 conformer 3, 6.10 kJ/mol
O -0.658 1.572 2.404
C -0.614 0.406 2.086
C 0.698 -0.244 1.713
O 1.721 0.705 1.644
C 0.602 -1.033 0.412
O -0.261 -2.127 0.696
C 0.094 -0.228 -0.737
C -0.167 1.082 -0.968
C -0.632 1.165 -2.322
C -0.618 -0.098 -2.805
O -0.173 -0.967 -1.855
H -1.507 -0.232 2.076
H 0.900 -0.990 2.494
H 1.351 1.521 2.005
H 1.607 -1.397 0.176
H -0.495 -2.541 -0.138
H -0.033 1.891 -0.274
H -0.936 2.047 -2.855
H -0.880 -0.533 -3.751

19
O=C[C@H](O)[C@@H](O)c1ccco1 conformer 4, 8.11 kJ/mol
O -1.841 1.706 1.315
C -0.634 1.639 1.316
C 0.157 1.863 0.049
O -0.696 2.090 -1.030
C 1.076 0.668 -0.244
O 2.004 0.640 0.828
C 0.338 -0.623 -0.357
C -0.047 -1.546 0.564
C -0.732 -2.571 -0.164
C -0.707 -2.187 -1.463
O -0.053 -1.004 -1.601
H -0.064 1.422 2.229
H 0.810 2.727 0.221
H -1.594 2.037 -0.676
H 1.564 0.871 -1.201
H 2.549 -0.144 0.730
H 0.134 -1.500 1.623
H -1.179 -3.466 0.228
H -1.085 -2.621 -2.369

**O=C(O)C(=O)Cc1cccs1**

conformer	shape	energy above the lowest (kJ/mol)
1	O1-C2-O3-H12 178°; O1-C2-C4-O5 -175°; C2-C4-C6-C7 79°; C4-C6-C7-C8 -89°; hydrogen bond O3-H···O5 2.02 Å	0.00
2	O1-C2-O3-H12 -178°; O1-C2-C4-O5 174°; C2-C4-C6-C7 -82°; C4-C6-C7-C8 -89°; hydrogen bond O3-H···O5 2.04 Å	2.28
3	O1-C2-O3-H12 -180°; O1-C2-C4-O5 180°; C2-C4-C6-C7 178°; C4-C6-C7-C8 -97°; hydrogen bond O3-H···O5 2.03 Å	3.31
4	O1-C2-O3-H12 0°; O1-C2-C4-O5 155°; C2-C4-C6-C7 -71°; C4-C6-C7-C8 -73°	12.18
5	O1-C2-O3-H12 0°; O1-C2-C4-O5 175°; C2-C4-C6-C7 179°; C4-C6-C7-C8 93°	14.91

17
O=C(O)C(=O)Cc1cccs1 conformer 1, 0.00 kJ/mol
O -1.887 1.695 0.583
C -1.362 1.184 1.531
O -1.108 1.811 2.676
C -0.932 -0.295 1.555
O -0.499 -0.745 2.591
C -1.045 -1.059 0.265
C 0.136 -0.711 -0.597
C 0.244 0.306 -1.505
C 1.534 0.378 -2.096
C 2.382 -0.579 -1.616
S 1.619 -1.570 -0.449
H -0.708 1.152 3.267
H -1.069 -2.121 0.500
H -1.960 -0.769 -0.248
H -0.571 0.980 -1.724
H 1.819 1.104 -2.841
H 3.407 -0.760 -1.891

17
O=C(O)C(=O)Cc1cccs1 conformer 2, 2.28 kJ/mol
O -2.214 -0.430 1.754
C -1.481 -1.352 1.534
O -1.875 -2.618 1.437
C 0.038 -1.181 1.360
O 0.716 -2.177 1.248
C 0.565 0.227 1.307
C 0.398 0.758 -0.090
C 1.296 0.649 -1.118
C 0.824 1.228 -2.325
C -0.427 1.760 -2.188
S -1.037 1.554 -0.604
H -1.073 -3.145 1.286
H 1.622 0.199 1.560
H 0.026 0.843 2.023
H 2.260 0.175 -1.004
H 1.384 1.252 -3.246
H -1.022 2.258 -2.934

17
O=C(O)C(=O)Cc1cccs1 conformer 3, 3.31 kJ/mol
O -1.781 1.143 -2.997
C -2.241 0.564 -2.054
O -3.532 0.285 -1.900
C -1.379 0.066 -0.880
O -1.932 -0.503 0.032
C 0.097 0.341 -0.985
C 0.882 -0.112 0.198
C 1.283 0.638 1.268
C 1.993 -0.120 2.239
C 2.115 -1.432 1.885
S 1.370 -1.749 0.378
H -3.613 -0.184 -1.053
H 0.215 1.415 -1.139
H 0.441 -0.115 -1.917
H 1.082 1.695 1.352
H 2.396 0.290 3.152
H 2.605 -2.225 2.422

17
O=C(O)C(=O)Cc1cccs1 conformer 4, 12.18 kJ/mol
O 2.680 -0.380 0.240
C 2.167 -0.207 -0.835
O 2.386 -0.956 -1.915
C 1.203 0.955 -1.107
O 1.060 1.387 -2.221
C 0.490 1.482 0.116
C -0.524 0.469 0.568
C -1.711 0.163 -0.043
C -2.428 -0.862 0.627
C -1.768 -1.319 1.733
S -0.277 -0.512 1.956
H 3.016 -1.640 -1.655
H 1.218 1.671 0.903
H 0.003 2.413 -0.162
H -2.053 0.662 -0.938
H -3.386 -1.241 0.307
H -2.077 -2.085 2.424

**COC(=O)c1c(Cc2ccnnn2)cccc1NO**

conformer	shape	energy above the lowest (kJ/mol)
1	C1-O2-C3-O4 -4°; O2-C3-C5-C6 -33°; C5-C6-C7-C8 82°; C6-C7-C8-C9 29°; C16-C17-N18-O19 -22°; hydrogen bond N18-H···O4 1.97 Å	0.00
2	C1-O2-C3-O4 -6°; O2-C3-C5-C6 -20°; C5-C6-C7-C8 -56°; C6-C7-C8-C9 -31°; C16-C17-N18-O19 34°; hydrogen bond N18-H···O4 1.89 Å	3.44
3	C1-O2-C3-O4 2°; O2-C3-C5-C6 -135°; C5-C6-C7-C8 -109°; C6-C7-C8-C9 80°; C16-C17-N18-O19 17°	5.40
4	C1-O2-C3-O4 -5°; O2-C3-C5-C6 -33°; C5-C6-C7-C8 -57°; C6-C7-C8-C9 -31°; C16-C17-N18-O19 -20°; hydrogen bond N18-H···O4 1.95 Å	9.38
5	C1-O2-C3-O4 -2°; O2-C3-C5-C6 137°; C5-C6-C7-C8 -66°; C6-C7-C8-C9 119°; C16-C17-N18-O19 -17°	9.98

**C[C@H](CB(O)O)OC(=O)CO**

conformer	shape	energy above the lowest (kJ/mol)
1	C1-C2-C3-B4 69°; C2-C3-B4-O5 13°; C3-B4-O5-H18 177°; C3-B4-O6-H19 1°; C1-C2-O7-C8 -158°; hydrogen bond O11-H···O9 2.07 Å	0.00
2	C1-C2-C3-B4 -180°; C2-C3-B4-O5 149°; C3-B4-O5-H18 -3°; C3-B4-O6-H19 -178°; C1-C2-O7-C8 -83°; hydrogen bond O11-H···O9 2.07 Å	0.90
3	C1-C2-C3-B4 70°; C2-C3-B4-O5 -163°; C3-B4-O5-H18 3°; C3-B4-O6-H19 177°; C1-C2-O7-C8 -80°; hydrogen bond O11-H···O9 2.07 Å	1.28

**CCO[C@H]1C[C@H]2CCC[C@H]3OCCCC[C@H]3[C@H]21**

conformer	shape	energy above the lowest (kJ/mol)
1	C1-C2-O3-C4 179°; C2-O3-C4-C5 72°	0.00
2	C1-C2-O3-C4 176°; C2-O3-C4-C5 176°	0.94
3	C1-C2-O3-C4 -178°; C2-O3-C4-C5 71°	1.93
4	C1-C2-O3-C4 70°; C2-O3-C4-C5 151°	4.09
5	C1-C2-O3-C4 -87°; C2-O3-C4-C5 172°	5.43

**C=C[C@H](CC)OC/C=C\Cl**

conformer	shape	energy above the lowest (kJ/mol)
1	C1-C2-C3-C4 -121°; C2-C3-C4-C5 176°; C2-C3-O6-C7 -76°; C3-O6-C7-C8 -77°; O6-C7-C8-C9 122°	0.00
2	C1-C2-C3-C4 -119°; C2-C3-C4-C5 177°; C2-C3-O6-C7 -71°; C3-O6-C7-C8 -179°; O6-C7-C8-C9 157°	3.23
3	C1-C2-C3-C4 -120°; C2-C3-C4-C5 176°; C2-C3-O6-C7 -70°; C3-O6-C7-C8 -178°; O6-C7-C8-C9 -147°	3.48
4	C1-C2-C3-C4 -119°; C2-C3-C4-C5 65°; C2-C3-O6-C7 -68°; C3-O6-C7-C8 -177°; O6-C7-C8-C9 161°	3.85
5	C1-C2-C3-C4 -119°; C2-C3-C4-C5 65°; C2-C3-O6-C7 -69°; C3-O6-C7-C8 -176°; O6-C7-C8-C9 -150°	4.01